Electron affinities of radicals (computed, isolated molecules, 298.15 K, ±0.5 kcal/mol)

radical: anion, electron affinity (kcal/mol)
- CC(C)c1nc(C[NH])c[nH]1: CC(C)c1nc(C[NH-])c[nH]1, 16.7
- CC(C)C1=NC(N(C)C)=C[N]1: CC(C)c1nc(N(C)C)c[n-]1, 42.8
- CC(C)C1=NC(C2CC2)=C[N]1: CC(C)c1nc(C2CC2)c[n-]1, 53.9
- CC(C)C1=NC(CN)=C[N]1: CC(C)c1nc(CN)c[n-]1, 59.2
- CC(C)c1nc(C([NH])=O)c[nH]1: CC(C)c1nc(C([NH-])=O)c[nH]1, 61.0
- CC(C)C1=NC(C(N)=O)=C[N]1: CC(C)c1nc(C(N)=O)c[n-]1, 70.6
- CC(C)C1=NC(C=O)=C[N]1: CC(C)c1nc(C=O)c[n-]1, 74.5
- CC(C)C1=NC(C(F)(F)F)=C[N]1: CC(C)c1nc(C(F)(F)F)c[n-]1, 75.3
- CC(C)C1=NC([N+](=O)[O-])=C[N]1: CC(C)c1nc([N+](=O)[O-])c[n-]1, 83.4